**Bond dissociation enthalpy by substituent (computed, isolated molecules, 298.15 K, ±3 kJ/mol)**

substituent  molecule                          product                                bond dissociation enthalpy (kJ/mol)
cyclopropyl  C#CC(NC(=O)c1ccccc1)C1CC1         C#CC(N[C]=O)C1CC1 + [c]1ccccc1         424
vinyl        C#CC(C=C)NC(=O)c1ccccc1           C#CC(C=C)N[C]=O + [c]1ccccc1           425
methylthio   C#CC(NC(=O)c1ccccc1)SC            C#CC(N[C]=O)SC + [c]1ccccc1            426
carbamoyl    C#CC(NC(=O)c1ccccc1)C(N)=O        C#CC(N[C]=O)C(N)=O + [c]1ccccc1        428
nitro        C#CC(NC(=O)c1ccccc1)[N+](=O)[O-]  C#CC(N[C]=O)[N+](=O)[O-] + [c]1ccccc1  436